Computed conformers of C#C[C@@H]1C[C@]2(C(N)=O)CC[C@@H](C[N+](=O)[O-])[C@@H]2CN1 (isolated molecules, atoms numbered as in the SMILES, hydrogens last, ±0.004 eV)

conformer: shape, energy above the lowest (eV)
- 1: C4-C5-C6-N7 72°; C5-C6-N7-H23 -179°; C10-C11-C12-N13 178°; C11-C12-N13-O14 68°; hydrogen bond N7-H···N18 2.04 Å, 0.000
- 2: C4-C5-C6-N7 79°; C5-C6-N7-H23 -9°; C10-C11-C12-N13 -63°; C11-C12-N13-O14 -72°; hydrogen bond N7-H···N18 2.04 Å, 0.048
- 3: C4-C5-C6-N7 72°; C5-C6-N7-H23 1°; C10-C11-C12-N13 -66°; C11-C12-N13-O14 -71°; hydrogen bond N7-H···N18 2.07 Å, 0.063
- 4: C4-C5-C6-N7 80°; C5-C6-N7-H23 -175°; C10-C11-C12-N13 66°; C11-C12-N13-O14 92°; hydrogen bond N7-H···N18 2.04 Å, 0.069